Electron affinities of radicals, computed (gas phase, 298.15 K, ±0.6 kcal/mol)

radical	anion	electron affinity (kcal/mol)
[CH2]C(=O)CNC(=O)c1cccc(OC(C)=O)c1	[CH2-]C(=O)CNC(=O)c1cccc(OC(C)=O)c1	57.8
CC(=O)[CH]NC(=O)c1cccc(OC(C)=O)c1	CC(=O)[CH-]NC(=O)c1cccc(OC(C)=O)c1	46.9
CC(=O)C[N]C(=O)c1cccc(OC(C)=O)c1	CC(=O)C[N-]C(=O)c1cccc(OC(C)=O)c1	78.8
[CH2]C(=O)Oc1cccc(C(=O)NCC(C)=O)c1	[CH2-]C(=O)Oc1cccc(C(=O)NCC(C)=O)c1	57.9
CSc1ccc(C([O])=O)nn1	CSc1ccc(C(=O)[O-])nn1	88.3
CSC=C[CH]S(C)=O	CSC=C[CH-]S(C)=O	43.4
[CH2]S(=O)CC=CSC	[CH2-]S(=O)CC=CSC	42.4